Computed positions (Å), displacements from the relaxed shape (Å), forces (eV/Å, ±0.009) and work on the way back, half of force times distance (eV), distorted molecules. Atoms in the order of the SMILES, hydrogens last

**CC#CCN(C)/C=C\N**

atom x y z dx dy dz Fx Fy Fz work
C1 -0.99 -3.63 1.23 -0.02 -0.01 0.09 2.30 -1.75 -6.05 0.29
C2 -0.83 -2.27 1.01 0.07 -0.11 -0.15 -1.26 9.62 1.96 0.72
C3 -0.91 -0.99 1.15 -0.07 -0.03 -0.03 0.31 -6.54 -0.08 -0.09
C4 -0.84 0.42 1.37 -0.11 -0.10 0.19 1.63 1.66 -3.25 0.48
N5 0.14 1.08 0.15 -0.06 0.03 -0.03 1.86 -0.77 0.71 0.08
C6 1.68 0.63 0.26 0.11 0.03 -0.15 -6.43 -4.86 6.14 0.89
C7 -0.17 0.63 -1.21 0.07 -0.17 -0.06 4.22 12.48 0.24 0.92
C8 0.17 1.75 -2.17 0.12 0.09 -0.04 -3.55 -8.02 -0.34 0.57
N9 0.88 2.86 -1.87 0.07 0.05 0.06 0.02 -2.48 4.49 -0.07
H10 -1.19 -4.00 2.16 -0.02 0.01 0.02 -0.14 -0.59 2.41 -0.02
H11 -1.83 -3.93 0.48 -0.06 0.03 0.00 1.87 -0.27 1.26 0.06
H12 0.20 -3.84 0.79 0.24 0.21 0.00 -3.32 -1.12 1.25 0.52
H13 -1.75 0.97 1.22 -0.04 0.02 0.23 -0.72 -0.13 -0.70 0.07
H14 -0.59 0.77 2.36 -0.19 -0.08 0.20 1.19 -0.31 0.23 0.08
H15 2.32 1.05 -0.36 0.10 -0.03 -0.04 2.35 1.78 -3.57 -0.16
H16 1.96 0.91 1.31 0.08 0.01 -0.10 0.02 -0.52 -0.93 -0.04
H17 1.47 -0.61 0.21 -0.20 -0.12 -0.11 1.68 3.22 -0.08 0.36
H18 -0.58 -0.20 -1.32 0.19 -0.07 0.05 -3.47 -6.59 -1.71 0.14
H19 -0.26 1.35 -3.23 -0.02 -0.11 -0.08 1.66 1.92 2.04 0.20
H20 0.77 2.87 -0.72 -0.04 -0.22 0.23 0.16 0.94 -3.47 0.51
H21 0.64 3.56 -2.50 0.07 -0.02 0.04 -0.37 2.33 -0.55 0.05

Sum of the work: 5.53 eV. Energy above the relaxed shape: 5.81 eV

**CC/C(CF)=N\C**

atom x y z dx dy dz Fx Fy Fz work
C1 0.54 -1.22 -1.19 -0.04 0.05 0.07 -0.25 -2.95 -2.13 0.14
C2 -0.36 0.03 -0.98 0.07 0.20 -0.07 -1.97 -5.16 3.67 0.71
C3 0.22 0.77 0.43 0.18 0.09 0.19 -6.01 -6.86 -1.94 1.03
C4 0.80 1.84 -0.07 0.01 -0.10 0.04 2.78 10.03 -0.59 0.50
F5 1.60 1.72 -1.16 -0.05 0.01 0.02 0.81 -1.15 -0.84 0.03
N6 -0.08 0.44 1.63 0.08 -0.04 0.15 1.67 1.60 -0.95 0.04
C7 -0.86 -0.72 1.91 0.10 -0.05 0.03 -8.96 17.08 11.31 0.71
H8 1.51 -0.81 -1.46 -0.03 0.02 0.08 0.24 -0.69 -0.40 0.03
H9 0.71 -2.11 -0.46 -0.05 -0.18 -0.06 -0.62 2.23 -0.22 0.18
H10 0.05 -1.94 -2.09 -0.18 -0.06 -0.01 1.50 2.25 1.75 0.21
H11 -1.38 -0.57 -0.78 0.01 0.05 -0.11 1.58 2.20 -0.10 -0.07
H12 -0.43 0.46 -1.96 0.14 -0.01 -0.18 0.18 1.16 0.23 0.01
H13 0.17 2.76 -0.37 0.08 0.04 0.04 -0.34 -1.95 0.48 0.04
H14 1.35 2.36 0.68 -0.02 0.09 -0.07 1.20 0.19 0.83 0.03
H15 -1.97 -0.40 1.74 0.05 0.05 -0.01 1.76 -1.04 -0.32 -0.02
H16 -0.58 -1.37 1.48 0.15 0.21 0.16 6.11 -16.09 -9.91 2.02
H17 -0.86 -0.77 3.02 -0.07 0.09 0.08 0.31 -0.81 -0.88 0.08

Sum of the work: 5.69 eV. Energy above the relaxed shape: 5.24 eV